**Reaction energies (computed, isolated molecules, 298.15 K, machine-learned potential, ±2 kJ/mol)**

| reaction | type | ΔH (kJ/mol) | ΔG (kJ/mol) |
| --- | --- | --- | --- |
| FCCOCBr + Cl → FCCOCCl + Br | exchange of bromine for chlorine | 7 | 7 |
| ONc1ccnnc1 + ClCl → ONc1ccnnc1Cl + Cl | chlorination of the aromatic ring | -128 | -125 |